**Calculated conformers (isolated molecules, atoms numbered as in the SMILES, hydrogens last, ±0.4 kJ/mol)**

O=[N+]([O-])c1ccc(CBCF)cc1:

conformer,shape,ΔE (kJ/mol)
1,O1-N2-C4-C5 -180°; C6-C7-C8-B9 -90°; C7-C8-B9-C10 -90°; C8-B9-C10-F11 -4°,0.00
2,O1-N2-C4-C5 -180°; C6-C7-C8-B9 -89°; C7-C8-B9-C10 179°; C8-B9-C10-F11 0°,4.51
3,O1-N2-C4-C5 0°; C6-C7-C8-B9 -89°; C7-C8-B9-C10 -1°; C8-B9-C10-F11 179°,7.36
4,O1-N2-C4-C5 2°; C6-C7-C8-B9 -81°; C7-C8-B9-C10 -101°; C8-B9-C10-F11 173°,9.85

CC(=O)N(B(O)O)[C@H]1[C@H](O)c2cocc2C1(C)C:

conformer,shape,ΔE (kJ/mol)
1,C1-C2-N4-B5 8°; C2-N4-B5-O6 -21°; N4-B5-O6-H22 178°; N4-B5-O7-H23 -3°; C2-N4-C8-C9 140°,0.00
2,C1-C2-N4-B5 -5°; C2-N4-B5-O6 24°; N4-B5-O6-H22 6°; N4-B5-O7-H23 -176°; C2-N4-C8-C9 -53°,12.46
3,C1-C2-N4-B5 -10°; C2-N4-B5-O6 10°; N4-B5-O6-H22 -178°; N4-B5-O7-H23 -177°; C2-N4-C8-C9 -52°,16.70
4,C1-C2-N4-B5 23°; C2-N4-B5-O6 -7°; N4-B5-O6-H22 -179°; N4-B5-O7-H23 -176°; C2-N4-C8-C9 140°,20.30
5,C1-C2-N4-B5 -11°; C2-N4-B5-O6 -175°; N4-B5-O6-H22 180°; N4-B5-O7-H23 -180°; C2-N4-C8-C9 -52°,22.13

CC(=O)N(B(O)O)[C@H]1[C@@H](O)c2cocc2C1(C)C:

conformer,shape,ΔE (kJ/mol)
1,C1-C2-N4-B5 9°; C2-N4-B5-O6 25°; N4-B5-O6-H22 9°; N4-B5-O7-H23 -175°; C2-N4-C8-C9 -59°; hydrogen bond O10-H···O3 2.00 Å,0.00
2,C1-C2-N4-B5 -171°; C2-N4-B5-O6 -9°; N4-B5-O6-H22 2°; N4-B5-O7-H23 14°; C2-N4-C8-C9 127°; hydrogen bond O6-H···O3 1.73 Å,0.77
3,C1-C2-N4-B5 2°; C2-N4-B5-O6 -43°; N4-B5-O6-H22 -17°; N4-B5-O7-H23 -179°; C2-N4-C8-C9 147°,4.56
4,C1-C2-N4-B5 8°; C2-N4-B5-O6 39°; N4-B5-O6-H22 10°; N4-B5-O7-H23 9°; C2-N4-C8-C9 -59°; hydrogen bond O10-H···O3 2.01 Å,14.77
5,C1-C2-N4-B5 -27°; C2-N4-B5-O6 -2°; N4-B5-O6-H22 179°; N4-B5-O7-H23 177°; C2-N4-C8-C9 -54°,26.54